## Computed molecules in contact (gas phase, best geometry found, against the relaxed molecules far apart, machine-learned potential, ±0.4 kJ/mol)

pair                           binding energy (kJ/mol)  closest contact
C=CN(C)CF with Oc1ccccc1       29                       F···H 1.92 Å
c1cnc[nH]1 with CSSC           22                       N···H 2.52 Å
O=C=CCF with CCO               23                       F···H 2.04 Å
Fc1cnco1 with c1ccsc1          14                       C···C 3.26 Å
C/C=C/Br with NC=O             21                       C···H 2.51 Å
CC(C)CCF with C1CO1            10                       H···O 2.56 Å
O=CC/C=N/O with CC#N           27                       O···H 2.54 Å
NC[C@@H](Cl)C[SiH3] with CC=O  16                       H···H 2.44 Å